Proton affinities (computed, gas phase, 298.15 K, ±0.6 kcal/mol):

**CCC(NC(=O)c1ccccc1)[N+](=O)[O-]**

ion formed: atom, proton affinity (kcal/mol)
CCC(NC(=[OH+])c1ccccc1)[N+](=O)[O-]: O, 210.5

**C=CN1CCOC(C(C)(C)C)C1**

C=C[NH+]1CCOC(C(C)(C)C)C1: N, 221.7
C=CN1CC[OH+]C(C(C)(C)C)C1: O, 199.7

**O=CC(Cc1ccncc1)B(O)O**

O=CC(Cc1cc[nH+]cc1)B(O)O: N, 227.9
OB(O)C(C=[OH+])Cc1ccncc1: O, 196.3